Computed enthalpies of isomers (gas phase, 298.15 K, from a machine-learned potential, ±0.7 kcal/mol):

C11H12FNO3

isomer: enthalpy above the lowest of these (kcal/mol)
- CC(=O)O[C@H](CC(N)=O)c1ccc(F)cc1: 0.0
- NCCC(=O)OC(=O)Cc1ccc(F)cc1: 15.1
- CO/C(CC(=O)O)=N/Cc1ccc(F)cc1: 24.4
- COC(=O)COC(=N)Cc1ccc(F)cc1: 26.0

C12H15PS

- CP(C)[C@@H]1C=C[C@@H](c2cccs2)C=C1: 0.0
- CP(C)/C=C/C=C/C=C/c1cccs1: 8.3

C10H19BN2O3Si

- CC[Si](C)(C)c1c(N)cc(OC)nc1B(O)O: 0.0
- COc1cc(NN)ccc1[Si](C)(C)CB(O)O: 23.1

C7H9NO2

- CC(=O)Oc1ccc(C)[nH]1: 0.0
- CC(=O)c1ccc(CN)o1: 15.5
- c1nc2c(o1)CCOCC2: 18.0
- CC(=O)C=C=CNC(C)=O: 28.2
- O=C(O)/C=C/C=N/C1CC1: 30.9
- C=CO[C@H](/C=C\O)CC#N: 43.0
- C#CCOC(=O)NCC=C: 49.7
- C#CC/N=C/CC(=O)OC: 55.4
- C#C[C@H](NC1CC1)C(=O)O: 59.8
- COc1cc(C2CC2)no1: 64.0
- C#C[C@H]1CCN(O)C(=O)C1: 64.4
- O=[N+]([O-])CC#CCC1CC1: 124.3